**Computed enthalpies of isomers (gas phase, 298.15 K, machine-learned potential, ±0.9 kJ/mol)**

C7H15OPSi:

isomer: enthalpy above the lowest of these (kJ/mol)
C=C[C@@H]([SiH3])O/C=C/P(C)C: 0.0
C=C[C@@H]([SiH3])O/C=C\P(C)C: 8.0

C12H21ClFN3O3:

CN(C)CC(C)(C)[C@@H]1[C@@H](F)O[C@@](Cl)(/C=N\O)[C@@]1(N)C=O: 5.9
CN(C)CC(C)(C)[C@@H]1[C@@H](F)O[C@@](Cl)(/C=N/O)[C@]1(N)C=O: 0.0
CN(C)CC(C)(C)[C@@H]1[C@H](F)O[C@@](Cl)(/C=N/O)[C@]1(N)C=O: 0.7
CN(C)CC(C)(C)[C@@H]1[C@H](F)O[C@@](Cl)(/C=N\O)[C@@]1(N)C=O: 0.4

C7H12NO3P:

C=C(CO/C=C/P(C)C)[N+](=O)[O-]: 0.0
C=C(CO/C=C\P(C)C)[N+](=O)[O-]: 7.6